# Bond dissociation enthalpies, calculated (isolated molecules, 298.15 K, some bonds left out, machine-learned potential, ±2 kJ/mol)

## C=CCC(=O)C=C(O)c1ccc(F)cc1

| bond | radicals formed | bond dissociation enthalpy (kJ/mol) |
| --- | --- | --- |
| C-C | [CH2]C=C + O=[C]C=C(O)c1ccc(F)cc1 | 308 |
| C-H | C=C[CH]C(=O)C=C(O)c1ccc(F)cc1 + [H] | 332 |
| C-C | [CH]=C + [CH2]C(=O)C=C(O)c1ccc(F)cc1 | 392 |
| O-H | C=CCC(=O)C=C([O])c1ccc(F)cc1 + [H] | 401 |
| C-H | C=[C]CC(=O)C=C(O)c1ccc(F)cc1 + [H] | 452 |
| C-C | C=CC[C]=O + [CH]=C(O)c1ccc(F)cc1 | 461 |
| C-H | [CH]=CCC(=O)C=C(O)c1ccc(F)cc1 + [H] | 466 |
| C-H | C=CCC(=O)C=C(O)c1[c]cc(F)cc1 + [H] | 470 |
| C-O | C=CCC(=O)C=[C]c1ccc(F)cc1 + [OH] | 480 |
| C-H | C=CCC(=O)C=C(O)c1c[c]c(F)cc1 + [H] | 483 |
| C-H | C=CCC(=O)[C]=C(O)c1ccc(F)cc1 + [H] | 483 |
| C-F | C=CCC(=O)C=C(O)c1cc[c]cc1 + [F] | 530 |

## NC(=O)CC(=O)CC(=O)OO

| bond | radicals formed | bond dissociation enthalpy (kJ/mol) |
| --- | --- | --- |
| O-O | NC(=O)CC(=O)CC([O])=O + [OH] | 195 |
| C-C | NC(=O)C[C]=O + [CH2]C(=O)OO | 329 |
| C-C | N[C]=O + [CH2]C(=O)CC(=O)OO | 341 |
| C-O | NC(=O)CC(=O)C[C]=O + [O]O | 342 |
| C-C | [CH2]C(N)=O + O=[C]CC(=O)OO | 345 |
| C-H | NC(=O)[CH]C(=O)CC(=O)OO + [H] | 385 |
| C-H | NC(=O)CC(=O)[CH]C(=O)OO + [H] | 389 |
| O-H | NC(=O)CC(=O)CC(=O)O[O] + [H] | 406 |
| C-N | [NH2] + O=[C]CC(=O)CC(=O)OO | 420 |
| N-H | [NH]C(=O)CC(=O)CC(=O)OO + [H] | 476 |